## Conformers of CC(C)(C)COC(=O)/C=C\CCl (calculated, gas phase, atoms numbered as in the SMILES, hydrogens last, from a machine-learned potential, ±0.1 kcal/mol)

conformer	shape	energy above the lowest (kcal/mol)
1	C1-C2-C5-O6 -62°; C2-C5-O6-C7 179°; C5-O6-C7-O8 0°; O6-C7-C9-C10 170°; C9-C10-C11-Cl12 -139°	0.00
2	C1-C2-C5-O6 -61°; C2-C5-O6-C7 -177°; C5-O6-C7-O8 0°; O6-C7-C9-C10 -169°; C9-C10-C11-Cl12 135°	0.00
3	C1-C2-C5-O6 61°; C2-C5-O6-C7 -104°; C5-O6-C7-O8 -2°; O6-C7-C9-C10 -167°; C9-C10-C11-Cl12 131°	0.22
4	C1-C2-C5-O6 59°; C2-C5-O6-C7 105°; C5-O6-C7-O8 1°; O6-C7-C9-C10 170°; C9-C10-C11-Cl12 -139°	0.24
5	C1-C2-C5-O6 -61°; C2-C5-O6-C7 -106°; C5-O6-C7-O8 -1°; O6-C7-C9-C10 170°; C9-C10-C11-Cl12 -137°	0.34